# Conformers of CN[C@H]1CC[C@H]2S[C@@H](S(C)(=O)=O)C[C@]21C, computed (gas phase, atoms numbered as in the SMILES, hydrogens last, ±0.4 kJ/mol)

{"conformer": "1", "shape": "C1-N2-C3-C4 66°; S7-C8-S9-C10 -54°", "delta_e_kj_per_mol": 0.0}
{"conformer": "2", "shape": "C1-N2-C3-C4 151°; S7-C8-S9-C10 -55°", "delta_e_kj_per_mol": 3.6}
{"conformer": "3", "shape": "C1-N2-C3-C4 67°; S7-C8-S9-C10 61°", "delta_e_kj_per_mol": 5.7}
{"conformer": "4", "shape": "C1-N2-C3-C4 66°; S7-C8-S9-C10 57°", "delta_e_kj_per_mol": 6.8}
{"conformer": "5", "shape": "C1-N2-C3-C4 167°; S7-C8-S9-C10 63°", "delta_e_kj_per_mol": 8.0}